# Computed isomers (isolated molecules, 298.15 K)

## C15H25NO4 (±0.04 eV)

| isomer | ΔH relative to the lowest isomer listed (eV) |
| --- | --- |
| CO[C@@]12[C@H](CCCC[C@@]1(C#N)OC)CCO[C@H]2CCO | 1.386 |
| COC(=O)[C@@]1(/C=N/O)C[C@@H](OC)CC[C@@H]2CCCC[C@H]21 | 1.231 |
| CCOC[C@@H](C)CC(C)(C)OC(=O)c1c[nH]cc1OC | 0.122 |
| CO[C@@H]1[C@@H]2CCC[C@H]2C[C@H]2[C@@H]1C[C@@H]2O[C@@H](O)NC(C)=O | 0.000 |

## C14H21F2N3O (±0.013 eV)

| isomer | ΔH relative to the lowest isomer listed (eV) |
| --- | --- |
| NC[C@@H]1[C@H](C(F)F)CN(CCCc2ccncc2)[C@H]1O | 0.160 |
| NC[C@H]1[C@@H](C(F)F)CN(CCCc2ccncc2)[C@H]1O | 0.110 |
| NC[C@@H]1[C@@H](C(F)F)CN(CCCc2ccncc2)[C@H]1O | 0.045 |
| NC[C@@H]1[C@@H](C(F)F)CN(CCCc2ccncc2)[C@@H]1O | 0.000 |